## Computed vibrations (isolated molecules, harmonic)

### N[C@@H](Cc1nn[nH]n1)[C@H](/C=N/O)[C@@H](S)OC(=O)c1cnoc1, C10H13N7O4S

Frequencies (harmonic, cm-1): 20, 29, 32, 42, 45, 57, 68, 80, 94, 128, 147, 163, 169, 202, 212, 245, 258, 286, 305, 328, 338, 360, 377, 387, 398, 425, 460, 477, 536, 589, 598, 607, 637, 640, 726, 743, 773, 784, 818, 835, 840, 852, 874, 891, 924, 929, 941, 945, 972, 981, 997, 1020, 1036, 1062, 1067, 1091, 1130, 1149, 1157, 1162, 1169, 1176, 1188, 1224, 1232, 1254, 1261, 1291, 1305, 1326, 1340, 1366, 1369, 1381, 1396, 1398, 1424, 1443, 1473, 1495, 1497, 1542, 1642, 1675, 1702, 1774, 2694, 3051, 3068, 3070, 3119, 3139, 3145, 3250, 3279, 3487, 3585, 3658, 3845
Zero-point energy: 161.8 kcal/mol
Entropy at 298.15 K (vibrations below 60 cm^-1 counted as 60): 641.0 J/(mol K)
Rotational constants (GHz): 0.329, 0.198, 0.152

### CNc1cc(/C=N/O)c(F)cc1C[Si](C)(C)C, C12H19FN2OSi

Frequencies (harmonic, cm-1): 29, 32, 52, 67, 100, 108, 124, 152, 155, 160, 169, 180, 207, 214, 219, 222, 235, 255, 270, 306, 323, 339, 383, 400, 419, 449, 468, 480, 582, 588, 598, 616, 672, 678, 683, 690, 705, 714, 729, 740, 778, 790, 821, 864, 873, 875, 883, 896, 916, 968, 992, 1065, 1107, 1138, 1156, 1167, 1186, 1204, 1247, 1284, 1288, 1289, 1290, 1296, 1313, 1365, 1436, 1457, 1458, 1459, 1461, 1461, 1471, 1475, 1476, 1480, 1498, 1501, 1531, 1556, 1623, 1669, 1680, 2994, 3019, 3026, 3027, 3027, 3076, 3086, 3098, 3106, 3109, 3110, 3111, 3114, 3136, 3153, 3193, 3224, 3620, 3844
Zero-point energy: 183.4 kcal/mol
Entropy at 298.15 K (vibrations below 60 cm^-1 counted as 60): 607.2 J/(mol K)
Rotational constants (GHz): 0.709, 0.224, 0.188

### CNc1cc(/C=N\O)c(F)cc1C[Si](C)(C)C, C12H19FN2OSi

Frequencies (harmonic, cm-1): 21, 28, 49, 54, 81, 131, 142, 150, 154, 162, 170, 186, 211, 218, 219, 229, 250, 260, 271, 287, 335, 375, 385, 437, 448, 463, 486, 552, 565, 597, 602, 659, 678, 682, 689, 703, 712, 713, 736, 740, 779, 792, 822, 864, 874, 876, 884, 897, 901, 931, 948, 1060, 1106, 1130, 1154, 1168, 1183, 1198, 1247, 1287, 1290, 1296, 1303, 1311, 1348, 1366, 1405, 1448, 1457, 1459, 1461, 1461, 1471, 1473, 1475, 1478, 1498, 1503, 1531, 1550, 1621, 1665, 1692, 2994, 3019, 3025, 3026, 3027, 3075, 3086, 3098, 3107, 3108, 3110, 3111, 3114, 3135, 3193, 3201, 3289, 3619, 3842
Zero-point energy: 183.9 kcal/mol
Entropy at 298.15 K (vibrations below 60 cm^-1 counted as 60): 602.5 J/(mol K)
Rotational constants (GHz): 0.678, 0.247, 0.201

### CC[C@@]1(C)CCC[C@@H](Cl)CO1, C9H17ClO

Frequencies (harmonic, cm-1): 66, 98, 133, 174, 213, 227, 261, 266, 293, 304, 316, 366, 381, 414, 432, 485, 511, 575, 716, 778, 793, 832, 863, 897, 904, 936, 978, 997, 1016, 1025, 1072, 1089, 1111, 1123, 1148, 1179, 1191, 1208, 1233, 1264, 1278, 1282, 1320, 1347, 1362, 1370, 1381, 1394, 1401, 1405, 1415, 1418, 1480, 1487, 1492, 1495, 1498, 1504, 1510, 1517, 1522, 3023, 3028, 3036, 3040, 3042, 3046, 3048, 3066, 3074, 3086, 3088, 3097, 3110, 3120, 3124, 3126, 3140
Zero-point energy: 157.3 kcal/mol
Entropy at 298.15 K (vibrations below 60 cm^-1 counted as 60): 440.3 J/(mol K)
Rotational constants (GHz): 1.658, 0.570, 0.480